Geometry and vibrations, computed (isolated molecules, Å, at the energy minimum)

CCc1ccc(C(C)(C)C)nc1NC, C12H20N2

Frequencies (harmonic, cm-1): 36, 65, 101, 130, 143, 163, 181, 193, 236, 250, 262, 274, 300, 310, 324, 335, 350, 359, 408, 425, 474, 476, 493, 567, 629, 662, 704, 767, 778, 819, 837, 839, 949, 953, 959, 963, 966, 999, 1049, 1051, 1076, 1100, 1110, 1123, 1158, 1162, 1189, 1224, 1246, 1268, 1287, 1307, 1311, 1350, 1385, 1390, 1394, 1417, 1422, 1438, 1453, 1480, 1482, 1487, 1496, 1496, 1498, 1505, 1509, 1511, 1517, 1521, 1531, 1553, 1634, 1651, 2995, 3026, 3027, 3027, 3032, 3034, 3043, 3098, 3100, 3106, 3107, 3108, 3118, 3123, 3126, 3129, 3144, 3190, 3226, 3647
Zero-point energy: 794.7 kJ/mol
Entropy at 298.15 K (vibrations below 60 cm^-1 counted as 60): 506.8 J/(mol K)
Rotational constants (GHz): 1.057, 0.460, 0.347

34
C12H20N2
H -2.748 4.615 0.397
C 2.487 -1.925 0.068
H 2.844 -0.618 -2.315
C 0.602 -0.471 -0.630
C 1.445 -1.674 -1.025
H -1.518 2.999 1.786
H 1.020 0.775 -2.332
H -0.077 -0.926 3.268
H -1.740 -0.878 3.899
H 3.079 -2.808 -0.177
H -1.783 1.027 2.628
H -2.882 2.230 1.011
H 0.008 -3.065 -0.195
H -0.216 -2.751 -1.920
C 0.528 -2.896 -1.135
H 3.164 -1.074 0.160
H 2.000 -2.082 1.028
H -1.127 4.399 -0.256
C -0.317 1.719 -0.935
N -1.491 0.194 2.152
H -1.344 -1.861 2.482
H -0.411 2.617 -1.529
C -0.816 0.396 0.969
H 1.451 -1.300 -3.169
C -1.136 -0.927 2.998
N -0.045 -0.596 0.544
H 1.115 -3.783 -1.379
C -2.078 3.898 -0.075
H 2.742 -2.355 -2.596
C -1.903 2.676 0.812
H -2.505 3.625 -1.040
C -0.998 1.609 0.257
C 2.159 -1.466 -2.356
C 0.494 0.675 -1.396

CCc1ccc([C@](C)(O)n2cnnc2)c(S(C)(=O)=O)c1, C13H17N3O3S

Frequencies (harmonic, cm-1): 23, 38, 69, 76, 99, 105, 125, 165, 174, 187, 198, 222, 247, 248, 268, 290, 312, 344, 349, 363, 372, 398, 419, 443, 461, 502, 551, 555, 563, 625, 633, 670, 690, 690, 718, 750, 786, 793, 803, 834, 863, 867, 878, 937, 957, 970, 977, 980, 990, 997, 1008, 1055, 1064, 1082, 1092, 1110, 1122, 1163, 1179, 1196, 1207, 1224, 1243, 1252, 1275, 1308, 1320, 1341, 1352, 1361, 1362, 1370, 1411, 1415, 1430, 1450, 1454, 1473, 1484, 1496, 1497, 1505, 1509, 1514, 1522, 1541, 1609, 1652, 3039, 3050, 3060, 3065, 3091, 3120, 3125, 3149, 3154, 3163, 3179, 3198, 3201, 3232, 3264, 3298, 3590
Zero-point energy: 778.8 kJ/mol
Entropy at 298.15 K (vibrations below 60 cm^-1 counted as 60): 579.7 J/(mol K)
Rotational constants (GHz): 0.480, 0.259, 0.223

37
C13H17N3O3S
C 3.279 0.248 0.659
H 3.686 0.876 -0.130
C -0.305 -0.279 -0.828
H -2.846 3.508 0.450
C 1.931 -2.764 1.457
N 0.817 -2.060 3.177
H 2.985 0.857 1.510
H 4.049 -0.452 0.976
C -2.374 2.835 -1.556
C -3.347 3.036 -0.395
C -0.026 2.476 -0.697
H -3.746 2.080 -0.057
H -2.898 2.388 -2.401
N 1.427 -3.157 2.600
H -1.994 3.801 -1.889
H 1.923 2.094 0.051
O -1.775 -2.049 -2.038
H 0.613 -0.057 2.502
C 0.977 -1.058 2.351
C 2.122 -0.583 0.126
C -1.336 0.568 -1.228
H 2.466 -3.377 0.757
C -1.222 1.955 -1.165
H -0.662 -2.579 1.245
H 0.111 3.548 -0.642
H -2.240 0.124 -1.623
H -4.183 3.667 -0.693
H -2.242 -1.911 0.712
C 0.915 0.249 -0.343
O 2.672 -1.363 -0.881
H -1.764 -3.567 0.249
C -1.408 -2.559 0.458
S -0.724 -2.005 -1.067
H 1.971 -1.918 -1.261
N 1.660 -1.448 1.238
C 1.011 1.638 -0.300
O 0.477 -2.760 -1.326